Heats of reaction (calculated, isolated molecules, 298.15 K, machine-learned potential, ±0.8 kcal/mol):

reaction: type | heat of reaction (kcal/mol)
COC(=O)C1CC(C(F)(F)F)C(=O)O1 + C → COC(=O)C1CC(C)C(=O)O1 + FC(F)F: exchange of groups with methane | 3.9
COC(=O)C1CC(C(F)(F)F)C(=O)O1 + ClCl → O=C(OCCl)C1CC(C(F)(F)F)C(=O)O1 + Cl: chlorination of a saturated carbon | -26.0
COC(=O)C1CC(C(N)=O)C(=O)O1 + O → CO + NC(=O)C1CC(C(=O)O)OC1=O: hydrolysis of the C(=O)-O bond | 5.9
COC(=O)C1CC(C(N)=O)C(=O)O1 + C → CC1CC(C(N)=O)C(=O)O1 + COC=O: exchange of groups with methane | 4.4
COC(=O)C1CC(C(N)=O)OC1=O + O → COC(=O)C1CC(C(=O)O)OC1=O + N: hydrolysis of the C(=O)-N bond | 5.0
COC(=O)C1CC(C(N)=O)OC1=O + ClCl → COC(=O)C1(Cl)CC(C(N)=O)OC1=O + Cl: chlorination of a saturated carbon | -23.1
COC(=O)C1CC(C=O)C(=O)O1 + OO → COC(=O)C1CC(C(=O)O)C(=O)O1 + O: oxidation of the C(=O)-H group with hydrogen peroxide | -88.0
COC(=O)C1CC(C=O)C(=O)O1 + CN → CN=CC1CC(C(=O)OC)OC1=O + O: imine formation with methylamine | -5.8
COC(=O)C1CC(C=O)OC1=O + CN → CN=CC1CC(C(=O)OC)C(=O)O1 + O: imine formation with methylamine | -7.0
COC(=O)C1CC(C=O)OC1=O + [H][H] → COC(=O)C1CC(CO)OC1=O: hydrogenation of the C=O bond | -21.9
COC(=O)C1CC(CN)C(=O)O1 + O → CO + NCC1CC(C(=O)O)OC1=O: hydrolysis of the C(=O)-O bond | 6.0
COC(=O)C1CC(CN)C(=O)O1 + C → CN + COC(=O)C1CC(C)C(=O)O1: exchange of groups with methane | 6.2
COC(=O)C1CC(CN)OC1=O + C → CC1CC(CN)OC1=O + COC=O: exchange of groups with methane | 6.5
COC(=O)C1CC(CN)OC1=O + ClCl → COC(=O)C1(Cl)CC(CN)OC1=O + Cl: chlorination of a saturated carbon | -23.2
COC(=O)C1CC(Cc2ccccc2)C(=O)O1 + C → CC1CC(Cc2ccccc2)C(=O)O1 + COC=O: exchange of groups with methane | 4.1
COC(=O)C1CC(Cc2ccccc2)C(=O)O1 + ClCl → COC(=O)C1OC(=O)C(Cc2ccccc2)C1Cl + Cl: chlorination of a saturated carbon | -27.8